## Electron affinities of radicals (calculated, gas phase, 298.15 K, from a machine-learned potential, ±0.02 eV)

radical,anion,electron affinity (eV)
[CH2]C(=O)c1ncncn1,[CH2-]C(=O)c1ncncn1,2.336
O=C[C]1CC(S)CO1,O=C[C-]1CC(S)CO1,1.377
O=CC1CC([S])CO1,O=CC1CC([S-])CO1,2.628
[O]n1cccc1,[O-]n1cccc1,1.812
CC[C](CC#N)C(C)=O,CC[C-](CC#N)C(C)=O,2.114
CCC([CH]C#N)C(C)=O,CCC([CH-]C#N)C(C)=O,1.932
[CH2]C(=O)C(CC)CC#N,[CH2-]C(=O)C(CC)CC#N,2.441
[C]#CCOO,[C-]#CCOO,3.525
C#CCO[O],C#CCO[O-],1.523
COC(=O)[C](N)CO,COC(=O)[C-](N)CO,1.249
COC(=O)C([NH])CO,COC(=O)C([NH-])CO,1.702
COC(=O)C(N)C[O],COC(=O)C(N)C[O-],2.402
CSCC[CH]C(N)=O,CSCC[CH-]C(N)=O,1.663
CSCCCC([NH])=O,CSCCCC([NH-])=O,2.980